Computed geometry and vibrations (isolated molecules, Å, at the energy minimum)

C#C[C@@H](C=O)CC(N)=O, C6H7NO2

Harmonic vibrations (cm^-1): 46, 71, 97, 122, 176, 261, 286, 378, 404, 459, 487, 529, 590, 629, 652, 669, 683, 847, 884, 925, 1023, 1042, 1105, 1146, 1215, 1246, 1316, 1335, 1410, 1431, 1468, 1635, 1770, 1782, 2175, 2970, 3042, 3070, 3123, 3461, 3596, 3730
Zero-point energy: 318.7 kJ/mol
Entropy at 298.15 K (vibrations below 60 cm^-1 counted as 60): 406.3 J/(mol K)
Rotational constants (GHz): 2.869, 1.059, 0.926

16
C#C[C@@H](C=O)CC(N)=O
C 1.6667 -0.5432 1.2740
O -0.7751 -1.8675 -0.6855
H 1.5266 0.1242 -0.7065
H -1.0260 0.2013 0.9497
O -0.2007 1.2260 -2.0240
H 0.0822 1.5625 0.7795
N -2.2262 1.3043 -1.0207
C -0.2843 0.6571 0.2960
H -2.7916 0.9024 -0.2969
C 2.2920 -0.7888 2.2743
C -0.8892 1.0615 -1.0354
C 0.3863 -1.6345 -0.4693
H -2.6606 1.4725 -1.9109
H 2.8524 -0.9896 3.1536
H 1.1686 -2.3897 -0.6456
C 0.8789 -0.2985 0.0678

C#Cc1cccc(C(F)(F)F)n1, C8H4F3N

Harmonic vibrations (cm^-1): 27, 111, 115, 141, 211, 308, 336, 362, 384, 463, 489, 533, 543, 601, 655, 664, 670, 692, 748, 756, 836, 882, 937, 1007, 1014, 1107, 1140, 1176, 1212, 1216, 1249, 1281, 1371, 1453, 1494, 1623, 1637, 2176, 3203, 3220, 3235, 3461
Zero-point energy: 267.6 kJ/mol
Entropy at 298.15 K (vibrations below 60 cm^-1 counted as 60): 411.8 J/(mol K)
Rotational constants (GHz): 1.745, 0.631, 0.504

16
C#Cc1cccc(C(F)(F)F)n1
H -0.2806 1.7011 2.4466
N 0.0370 -0.4780 -0.7364
C -2.7664 0.5216 -2.5243
C 0.9294 -0.5388 0.2472
C 2.0510 -1.5228 0.0038
C 0.8748 0.2132 1.4110
H -3.4809 0.5801 -3.3076
F 2.9119 -1.5383 1.0291
C -1.9448 0.4403 -1.6459
C -1.1363 1.1770 0.5510
C -0.1918 1.0929 1.5585
F 2.7411 -1.2134 -1.0926
F 1.5862 -2.7620 -0.1462
H -1.9820 1.8441 0.6209
C -0.9837 0.3720 -0.5836
H 1.6353 0.1110 2.1683

COc1ccc(C[C@@H](N)Cl)cc1, C9H12ClNO

Harmonic vibrations (cm^-1): 45, 54, 89, 102, 176, 209, 258, 290, 333, 368, 379, 392, 428, 432, 512, 525, 574, 636, 650, 724, 777, 823, 828, 837, 861, 934, 954, 959, 981, 1032, 1083, 1126, 1147, 1178, 1183, 1198, 1213, 1235, 1261, 1276, 1292, 1337, 1355, 1379, 1430, 1456, 1480, 1480, 1507, 1518, 1557, 1629, 1664, 1668, 3022, 3052, 3090, 3115, 3130, 3158, 3177, 3190, 3207, 3220, 3520, 3616
Zero-point energy: 522.2 kJ/mol
Entropy at 298.15 K (vibrations below 60 cm^-1 counted as 60): 450.3 J/(mol K)
Rotational constants (GHz): 1.731, 0.406, 0.367

24
COc1ccc(C[C@@H](N)Cl)cc1
H -3.2483 -2.0872 1.4541
H 0.1766 -1.7704 2.5715
H 2.3063 2.5792 -2.5585
H -0.4942 0.5741 2.3161
O 0.7251 2.9482 -1.2660
N -2.3392 -1.6695 1.5856
C 0.2883 -0.6690 0.7488
H -0.2104 2.6904 1.0601
H 1.4202 0.4964 -2.2343
H 0.6825 2.3952 -3.2663
C -1.2963 -2.5761 1.2966
C 0.6115 1.7345 -0.6643
C 0.8288 -0.6584 -0.5317
C -0.0813 0.5556 1.3156
C 0.9958 0.5287 -1.2431
H -2.2723 -0.8365 1.0159
C 1.2872 2.9700 -2.5631
C 0.0729 1.7439 0.6228
H 1.1229 -1.5921 -0.9911
H 0.8326 -2.6885 1.2165
H 1.3009 4.0117 -2.8648
Cl -1.3867 -3.2572 -0.4252
H -1.4036 -3.4684 1.9047
C 0.0805 -1.9546 1.4999

CC(C)[P@@H]C[C@@H]1CO1, C6H13OP

Harmonic vibrations (cm^-1): 57, 74, 89, 166, 208, 225, 248, 294, 310, 369, 398, 432, 640, 705, 757, 820, 828, 860, 908, 921, 937, 983, 986, 1054, 1074, 1120, 1132, 1159, 1181, 1192, 1218, 1253, 1274, 1296, 1347, 1404, 1421, 1437, 1468, 1494, 1498, 1509, 1514, 1534, 2382, 3026, 3028, 3046, 3052, 3093, 3100, 3103, 3105, 3108, 3110, 3126, 3199
Zero-point energy: 474.1 kJ/mol
Entropy at 298.15 K (vibrations below 60 cm^-1 counted as 60): 413.0 J/(mol K)
Rotational constants (GHz): 2.803, 0.979, 0.859

21
CC(C)[P@@H]C[C@@H]1CO1
O 3.1190 -0.8558 -0.8005
C -0.9808 0.4805 0.3362
C -1.4187 0.7593 -1.0984
H 1.7999 0.6312 -1.5525
H -2.9768 0.4649 1.1789
C 2.3725 0.3567 -0.6745
H -1.7137 0.8196 2.3586
H 2.8931 1.1649 -0.1765
H -0.0350 0.9896 0.5299
H -2.2008 2.0488 1.1892
C 0.8181 -1.6836 -0.3261
H -0.2030 -1.2866 1.8729
H -1.5685 1.8290 -1.2501
C -2.0269 0.9809 1.3273
P -0.7646 -1.3465 0.5742
H 2.2536 -0.8749 1.1272
H -2.3607 0.2528 -1.3147
H 0.6364 -1.5779 -1.3969
H -0.6825 0.4190 -1.8264
H 1.0531 -2.7361 -0.1536
C 1.9862 -0.8358 0.0757

C=C/C=C(/C(=O)Br)C(=O)OC, C7H7BrO3

Harmonic vibrations (cm^-1): 27, 52, 94, 110, 126, 156, 174, 197, 225, 260, 337, 351, 360, 436, 488, 605, 644, 688, 720, 833, 862, 953, 971, 978, 1028, 1034, 1138, 1185, 1214, 1242, 1271, 1326, 1374, 1460, 1481, 1497, 1506, 1632, 1678, 1780, 1814, 3069, 3152, 3153, 3180, 3189, 3212, 3251
Zero-point energy: 338.0 kJ/mol
Entropy at 298.15 K (vibrations below 60 cm^-1 counted as 60): 464.5 J/(mol K)
Rotational constants (GHz): 0.950, 0.536, 0.360

18
C=C/C=C(/C(=O)Br)C(=O)OC
C 1.9412 2.5335 0.3774
H -1.2566 -2.1207 0.4262
C -0.6279 -0.2272 2.1946
H 1.2486 3.3678 0.4477
O 1.3073 1.3321 0.8370
C -0.7147 -1.3092 -1.4993
C -1.1334 -2.3897 -2.1732
O -0.2041 1.5844 -0.8040
H -1.5594 -3.2398 -1.6574
H 2.2633 2.4180 -0.6538
C -0.4189 -0.2399 0.7330
C 0.2098 0.9939 0.1617
H -1.0621 -2.4419 -3.2492
O -0.5547 0.7270 2.8937
H 2.7898 2.6801 1.0339
H -0.3051 -0.4567 -2.0205
Br -1.1017 -1.9563 3.0096
C -0.8212 -1.2553 -0.0572

O=C(O[C@@H]1CCC[C@@H](O)C1)[C@@]12N[C@](Cl)(C(F)F)N[C@H]1CCS2, C13H19ClF2N2O3S

Harmonic vibrations (cm^-1): 20, 33, 46, 60, 77, 81, 96, 97, 132, 160, 169, 187, 192, 211, 255, 268, 284, 296, 314, 322, 360, 375, 380, 398, 417, 451, 467, 479, 498, 502, 519, 561, 583, 648, 665, 692, 696, 737, 771, 798, 809, 812, 837, 849, 880, 895, 903, 924, 940, 951, 972, 981, 991, 1014, 1048, 1053, 1063, 1076, 1108, 1119, 1120, 1127, 1142, 1165, 1169, 1175, 1198, 1214, 1219, 1237, 1251, 1268, 1275, 1276, 1289, 1297, 1322, 1336, 1346, 1350, 1366, 1375, 1383, 1396, 1404, 1411, 1417, 1437, 1440, 1458, 1465, 1480, 1483, 1489, 1498, 1508, 1510, 1780, 3014, 3019, 3028, 3038, 3046, 3052, 3080, 3084, 3090, 3091, 3095, 3100, 3107, 3127, 3143, 3167, 3558, 3571, 3834
Zero-point energy: 866.4 kJ/mol
Entropy at 298.15 K (vibrations below 60 cm^-1 counted as 60): 628.3 J/(mol K)
Rotational constants (GHz): 0.374, 0.163, 0.133

41
O=C(O[C@@H]1CCC[C@@H](O)C1)[C@@]12N[C@](Cl)(C(F)F)N[C@H]1CCS2
H -4.2932 2.6365 -1.0810
H 3.8656 -0.1790 1.0198
F 2.3643 -1.7381 4.2876
C 0.7774 0.0890 -0.5226
C 3.5221 -1.1197 -0.8408
C 2.3423 -0.5103 3.7181
C 3.0288 -0.6688 0.5116
C -2.2075 -0.6118 -0.4125
C -3.6754 1.7657 -1.2992
H 4.8004 0.4564 -1.7088
H 1.8521 0.1933 4.3871
C 2.0145 0.4381 0.3116
S 2.9694 1.6199 -0.6861
H -1.2392 0.5997 -1.9035
C 3.7463 0.2104 -1.6116
H -2.3701 -0.5728 0.6672
H 3.2986 0.1630 -2.5994
H -2.7616 -1.5887 -2.6953
H -1.5811 -1.4812 -0.6186
C -4.4099 0.4901 -0.8986
Cl -0.0541 -1.1046 2.7326
F 3.6329 -0.1419 3.5457
O -0.2660 0.8105 -0.0985
H 0.8160 1.1967 1.8114
C -1.4975 0.6573 -0.8472
H -4.0736 -1.6239 -0.7357
C -2.3385 1.8836 -0.5706
O -3.3775 -0.8713 -2.5313
N 1.6936 0.7093 1.6989
H -3.5021 1.7546 -2.3762
C -3.5511 -0.7434 -1.1214
H -5.3338 0.3842 -1.4669
H 2.7837 -1.7284 -1.3498
H 2.8397 -2.2087 1.9324
H -2.5042 1.9590 0.5080
H -1.7991 2.7773 -0.8852
N 2.2907 -1.5146 1.4437
O 0.7493 -0.6619 -1.4643
H -4.6766 0.5332 0.1603
C 1.6670 -0.5885 2.3466
H 4.4575 -1.6699 -0.7578